# Calculated tautomeric equilibria (gas phase, 298.15 K, ±0.016 to 0.03 eV)

tautomer A: tautomer B | ΔH (A to B) (eV) | ΔG (A to B) (eV)
- Oc1ccccc1O: O=C1CC=CC=C1O | 0.587 | 0.574
- Oc1ccccc1O: O=C1C=CCC=C1O | 0.521 | 0.524
- Oc1ccccc1O: O=C1CC=CCC1=O | 0.991 | 0.954
- Oc1ccccc1O: O=C1C=CCCC1=O | 0.831 | 0.801
- Sc1ccccc1-c1ccccc1: S=C1CC=CC=C1c1ccccc1 | 1.183 | 1.164
- Sc1ccccc1Br: S=C1CC=CC=C1Br | 1.170 | 1.168
- Sc1ccccc1Cc1ccccc1: S=C1CC=CC=C1Cc1ccccc1 | 1.083 | 1.058
- Sc1ccccc1Cl: S=C1CC=CC=C1Cl | 1.178 | 1.173
- C#Cc1cc(C(=O)O)ccc1Cc1ccccc1: C#Cc1cc(=C(O)O)ccc1=Cc1ccccc1 | 1.728 | 1.712
- C#Cc1cc(C(=O)O)ccc1Cc1ccccc1: C#CC1=CC(C(=O)O)C=CC1=Cc1ccccc1 | 1.271 | 1.269
- C#Cc1cc(N(C)C)ccc1NC(C)=O: C#Cc1cc(N(C)C)ccc1NC(=C)O | 1.084 | 1.113
- C#Cc1cc(N(C)C)ccc1NC(C)=O: C#Cc1cc(N(C)C)ccc1N=C(C)O | 0.487 | 0.517
- C#Cc1cc(SC)ccc1C(C)=O: C#Cc1cc(SC)ccc1C(=C)O | 0.504 | 0.509